# Calculated heats of reaction (gas phase, 298.15 K, ±3 kJ/mol)

reaction                                                                                                                      type                                               reaction enthalpy (kJ/mol)  ΔG (kJ/mol)
CC(C)c1nccc(C(=O)CCl)n1 + hydrogen chloride (Cl) → CC(=O)c1ccnc(C(C)C)n1 + chlorine (ClCl)                                    reverse of the chlorination of a saturated carbon  100.2                       97.2
COC(=O)N(O)C1CSC(OCCl)(C(F)F)C1OC(F)(F)F + hydrogen chloride (Cl) → COC(=O)N(O)C1CSC(OC)(C(F)F)C1OC(F)(F)F + chlorine (ClCl)  reverse of the chlorination of a saturated carbon  118.9                       117.0
COC(=O)N(O)C1CSC(C)(OC)C1OC(F)(F)F + FCF → COC(=O)N(O)C1CSC(OC)(C(F)F)C1OC(F)(F)F + methane (C)                               reverse of the exchange of groups with methane     -9.2                        2.3
CC(=O)NC1CCC(Cl)C1N + hydrogen chloride (Cl) → CC(=O)NC1CCCC1N + chlorine (ClCl)                                              reverse of the chlorination of a saturated carbon  133.6                       128.4
ethane (CC) + NC1CCCC1NC=O → CC(=O)NC1CCCC1N + methane (C)                                                                    reverse of the exchange of groups with methane     -36.4                       -35.7
COC(=O)CC#CCC(=O)CCl + hydrogen chloride (Cl) → COC(=O)CC#CCC(C)=O + chlorine (ClCl)                                          reverse of the chlorination of a saturated carbon  106.6                       101.8
COC(=O)C(Cl)C#CCC(C)=O + hydrogen chloride (Cl) → COC(=O)CC#CCC(C)=O + chlorine (ClCl)                                        reverse of the chlorination of a saturated carbon  94.2                        91.7